**Geometry and vibrations, computed (isolated molecules, Å, at the energy minimum)**

**C=C[C@@]12N[C@H]1CC[C@@H](OC)CS2, C9H15NOS**

Frequencies (harmonic, cm-1): 80, 99, 119, 146, 158, 205, 229, 262, 292, 318, 325, 357, 406, 431, 446, 468, 496, 534, 623, 693, 754, 777, 836, 845, 900, 921, 945, 966, 987, 1005, 1020, 1029, 1055, 1077, 1097, 1108, 1140, 1144, 1186, 1206, 1226, 1261, 1272, 1278, 1286, 1316, 1337, 1343, 1345, 1378, 1407, 1447, 1464, 1480, 1487, 1488, 1504, 1512, 1517, 1684, 2996, 3001, 3051, 3054, 3057, 3058, 3100, 3112, 3118, 3140, 3150, 3155, 3169, 3246, 3508
Zero-point energy: 607.9 kJ/mol
Entropy at 298.15 K (vibrations below 60 cm^-1 counted as 60): 447.7 J/(mol K)
Rotational constants (GHz): 1.279, 0.616, 0.554

27
C=C[C@@]12N[C@H]1CC[C@@H](OC)CS2 C9H15NOS
C 1.6779 -2.4623 1.3609
C 1.4729 -1.1930 1.7085
C 0.1487 -0.5476 1.8828
N 0.1968 0.4963 2.9373
C -0.0569 0.8878 1.5561
C 0.8453 1.5420 0.5583
C 0.6321 0.7433 -0.7488
C -0.7836 0.1583 -0.9761
O -0.9618 -0.0568 -2.3740
C -1.3686 1.1046 -3.0609
C -1.0463 -1.2441 -0.3884
S -1.3011 -1.4731 1.4053
H 2.6814 -2.8533 1.2804
H 0.8518 -3.1329 1.1680
H 2.3152 -0.5475 1.9270
H -0.6749 0.5308 3.4548
H -1.0978 1.1096 1.3635
H 0.5702 2.5892 0.4240
H 1.8918 1.5113 0.8564
H 1.3308 -0.0938 -0.7783
H 0.8655 1.3747 -1.6056
H -1.5581 0.8554 -0.6352
H -0.6471 1.9198 -2.9562
H -2.3415 1.4513 -2.7000
H -1.4491 0.8421 -4.1118
H -1.9628 -1.6171 -0.8435
H -0.2309 -1.8950 -0.7046

**C=C[C@@]12NCNCC[C@@H]1CCC[C@H]1CCC[C@@H](S(C)(=O)=O)[C@@H]12, C17H30N2O2S**

Frequencies (harmonic, cm-1): 32, 51, 57, 86, 97, 132, 136, 154, 165, 177, 197, 225, 231, 250, 262, 277, 287, 300, 314, 338, 342, 370, 379, 396, 414, 415, 440, 448, 463, 492, 497, 532, 536, 577, 601, 630, 652, 679, 711, 734, 774, 778, 796, 801, 816, 841, 863, 878, 896, 914, 935, 940, 949, 955, 964, 977, 990, 993, 1001, 1012, 1029, 1035, 1047, 1060, 1067, 1101, 1106, 1117, 1125, 1133, 1139, 1153, 1163, 1172, 1187, 1197, 1202, 1218, 1230, 1252, 1261, 1270, 1282, 1283, 1305, 1316, 1320, 1324, 1329, 1341, 1348, 1355, 1362, 1373, 1375, 1380, 1383, 1388, 1390, 1395, 1399, 1406, 1407, 1410, 1440, 1445, 1461, 1465, 1478, 1488, 1491, 1494, 1498, 1503, 1505, 1507, 1515, 1518, 1523, 1684, 3004, 3009, 3014, 3017, 3018, 3021, 3023, 3026, 3036, 3040, 3041, 3052, 3058, 3060, 3063, 3064, 3068, 3073, 3079, 3081, 3083, 3084, 3113, 3147, 3159, 3164, 3180, 3239, 3512, 3543
Zero-point energy: 1222.4 kJ/mol
Entropy at 298.15 K (vibrations below 60 cm^-1 counted as 60): 610.8 J/(mol K)
Rotational constants (GHz): 0.359, 0.249, 0.206

52
C=C[C@@]12NCNCC[C@@H]1CCC[C@H]1CCC[C@@H](S(C)(=O)=O)[C@@H]12 C17H30N2O2S
C 3.2841 0.9902 -1.0652
C 2.0868 0.4549 -1.2928
C 0.8425 0.6712 -0.4488
N 1.1736 1.3004 0.8311
C 1.1920 2.7410 1.0386
N -0.0856 3.3129 1.4220
C -1.0994 3.3481 0.3767
C -1.3268 2.0465 -0.3984
C -0.0800 1.6570 -1.2084
C -0.3574 1.3697 -2.6894
C -1.2601 0.2052 -3.0529
C -0.7894 -1.1382 -2.5197
C -0.9674 -1.2724 -1.0062
C -1.2290 -2.7400 -0.6439
C -1.7081 -2.9269 0.8032
C -1.4224 -1.6794 1.6321
C -0.0680 -1.0386 1.3419
S 1.2966 -1.9716 2.0178
C 0.9687 -2.0696 3.7544
O 2.4870 -1.1749 1.8621
O 1.2886 -3.3100 1.4944
C 0.2353 -0.7882 -0.1661
H 3.4725 1.6375 -0.2199
H 4.1173 0.7760 -1.7186
H 1.9714 -0.1984 -2.1503
H 1.9829 0.8493 1.2353
H 1.8841 2.9103 1.8631
H 1.5676 3.3137 0.1850
H -0.4371 2.7790 2.2075
H -2.0304 3.6753 0.8415
H -0.8160 4.1248 -0.3396
H -2.1741 2.1957 -1.0737
H -1.6130 1.2525 0.2960
H 0.5338 2.5589 -1.2716
H -0.7965 2.2850 -3.0967
H 0.5994 1.2479 -3.2016
H -1.3344 0.1625 -4.1417
H -2.2745 0.3863 -2.6843
H -1.3803 -1.9221 -2.9980
H 0.2488 -1.3284 -2.8065
H -1.8573 -0.6916 -0.7419
H -0.3031 -3.2976 -0.8027
H -1.9681 -3.1481 -1.3338
H -2.7819 -3.1166 0.8256
H -1.2179 -3.7912 1.2459
H -2.1725 -0.9166 1.4133
H -1.5230 -1.8867 2.6981
H 0.0058 -0.0816 1.8599
H 1.8671 -2.5060 4.1848
H 0.1144 -2.7126 3.9385
H 0.8122 -1.0689 4.1485
H 1.0413 -1.4756 -0.4450

**C=C[C@@]12SCSCC[C@@H]1CCCC[C@@H]2[C@@H](C)N(C)C, C16H29NS2**

Frequencies (harmonic, cm-1): 48, 64, 88, 99, 118, 125, 163, 167, 186, 192, 212, 215, 236, 239, 258, 263, 270, 283, 293, 306, 319, 322, 346, 362, 392, 401, 425, 439, 462, 490, 508, 545, 566, 616, 666, 675, 690, 706, 775, 782, 793, 814, 830, 856, 870, 902, 918, 924, 935, 948, 965, 978, 1002, 1024, 1029, 1035, 1045, 1070, 1078, 1085, 1098, 1113, 1120, 1130, 1138, 1156, 1164, 1166, 1187, 1194, 1214, 1227, 1235, 1245, 1265, 1286, 1296, 1311, 1323, 1325, 1331, 1336, 1351, 1362, 1379, 1386, 1397, 1401, 1407, 1413, 1416, 1422, 1432, 1438, 1444, 1468, 1471, 1472, 1485, 1489, 1490, 1496, 1498, 1505, 1508, 1511, 1512, 1524, 1680, 2925, 2944, 3000, 3012, 3018, 3024, 3029, 3035, 3046, 3049, 3053, 3061, 3064, 3064, 3066, 3073, 3076, 3083, 3090, 3103, 3110, 3118, 3121, 3124, 3128, 3132, 3135, 3145, 3236
Zero-point energy: 1128.6 kJ/mol
Entropy at 298.15 K (vibrations below 60 cm^-1 counted as 60): 597.7 J/(mol K)
Rotational constants (GHz): 0.491, 0.247, 0.209

48
C=C[C@@]12SCSCC[C@@H]1CCCC[C@@H]2[C@@H](C)N(C)C C16H29NS2
C -2.6997 -1.5852 0.3838
C -1.3867 -1.4079 0.5141
C -0.6119 -0.1113 0.6309
S -1.7253 1.3209 0.8369
C -2.4763 1.0123 2.4531
S -1.7607 1.9241 3.8261
C -0.1911 1.0593 4.0030
C 0.6717 0.9190 2.7469
C 0.3416 -0.3076 1.8705
C 1.6337 -1.0865 1.5314
C 2.8133 -0.2737 0.9968
C 2.6546 0.2896 -0.4079
C 1.3452 1.0315 -0.6578
C 0.1364 0.0843 -0.7295
C -0.8395 0.3822 -1.9159
C -0.9472 1.8530 -2.3065
N -0.5704 -0.4103 -3.1239
C 0.7843 -0.3227 -3.6322
C -0.9583 -1.7990 -2.9858
H -3.1096 -2.5821 0.3017
H -3.3848 -0.7490 0.3472
H -0.7504 -2.2895 0.5361
H -3.5084 1.3506 2.3820
H -2.4882 -0.0577 2.6533
H -0.3687 0.0753 4.4427
H 0.3404 1.6536 4.7470
H 1.6916 0.7918 3.1132
H 0.6526 1.8480 2.1792
H -0.2235 -0.9815 2.5225
H 1.4110 -1.9063 0.8436
H 1.9586 -1.5599 2.4615
H 3.0254 0.5488 1.6818
H 3.6983 -0.9135 1.0188
H 3.4955 0.9569 -0.6094
H 2.7291 -0.5247 -1.1348
H 1.1859 1.8031 0.0986
H 1.4399 1.5620 -1.6034
H 0.5404 -0.9113 -0.9416
H -1.8320 0.0647 -1.5963
H -1.8166 1.9818 -2.9481
H -1.0583 2.4947 -1.4345
H -0.0767 2.1968 -2.8621
H 1.0850 0.7150 -3.7561
H 0.8247 -0.8014 -4.6103
H 1.5236 -0.8231 -2.9879
H -1.9943 -1.8633 -2.6584
H -0.3387 -2.3601 -2.2668
H -0.8652 -2.2917 -3.9535

**C=C[C@@]12SCSCC[C@@H]1CCCC[C@H]2[C@@H](C)N(C)C, C16H29NS2**

Frequencies (harmonic, cm-1): 18, 46, 69, 99, 110, 121, 129, 172, 173, 192, 198, 224, 233, 242, 256, 262, 266, 289, 296, 304, 326, 335, 348, 365, 394, 405, 411, 430, 453, 495, 523, 543, 583, 636, 651, 675, 700, 745, 757, 781, 812, 832, 838, 847, 862, 883, 915, 924, 942, 959, 968, 979, 988, 1000, 1018, 1026, 1050, 1065, 1076, 1095, 1101, 1116, 1120, 1131, 1138, 1163, 1173, 1190, 1204, 1210, 1214, 1225, 1236, 1247, 1260, 1271, 1297, 1307, 1316, 1327, 1335, 1337, 1342, 1370, 1372, 1384, 1387, 1395, 1401, 1406, 1413, 1439, 1441, 1448, 1456, 1473, 1480, 1489, 1491, 1494, 1496, 1499, 1501, 1508, 1514, 1515, 1517, 1524, 1673, 2940, 2959, 2994, 3011, 3013, 3020, 3030, 3034, 3036, 3042, 3060, 3061, 3064, 3065, 3067, 3069, 3072, 3082, 3098, 3109, 3110, 3112, 3116, 3117, 3126, 3153, 3157, 3190, 3239
Zero-point energy: 1129.4 kJ/mol
Entropy at 298.15 K (vibrations below 60 cm^-1 counted as 60): 603.1 J/(mol K)
Rotational constants (GHz): 0.468, 0.252, 0.204

48
C=C[C@@]12SCSCC[C@@H]1CCCC[C@H]2[C@@H](C)N(C)C C16H29NS2
C 1.1855 -2.3291 -0.9068
C 0.2976 -1.7151 -0.1225
C 0.4257 -0.3551 0.5142
S -0.1792 -0.4652 2.2616
C 0.6540 -1.9344 2.8844
S 2.1726 -1.6401 3.8199
C 2.9047 -0.3456 2.7967
C 2.9017 -0.6267 1.2881
C 1.8796 0.1743 0.4564
C 2.0316 1.6789 0.7380
C 2.0193 2.5245 -0.5318
C 0.6706 2.6091 -1.2314
C -0.0568 1.2808 -1.4385
C -0.5800 0.6610 -0.1312
C -2.0400 0.1517 -0.2265
C -3.0023 1.3345 -0.3579
N -2.2754 -0.9199 -1.2106
C -3.2783 -1.8489 -0.7198
C -2.6266 -0.5082 -2.5590
H 0.9563 -3.3012 -1.3197
H 2.1415 -1.9013 -1.1718
H -0.6345 -2.2229 0.0817
H -0.0314 -2.4324 3.5670
H 0.8447 -2.5991 2.0438
H 2.4001 0.5908 3.0241
H 3.9251 -0.2684 3.1711
H 3.8846 -0.3547 0.8950
H 2.7926 -1.6963 1.1132
H 2.1889 0.0332 -0.5832
H 1.2729 2.0232 1.4454
H 2.9920 1.8384 1.2322
H 2.3542 3.5372 -0.2968
H 2.7596 2.1082 -1.2219
H 0.8086 3.0953 -2.1998
H 0.0083 3.2607 -0.6526
H 0.5621 0.5651 -1.9858
H -0.9059 1.4968 -2.0820
H -0.6488 1.4839 0.5909
H -2.2474 -0.3094 0.7393
H -4.0339 0.9885 -0.4237
H -2.9228 1.9802 0.5161
H -2.7981 1.9395 -1.2414
H -4.2709 -1.3895 -0.5919
H -3.3821 -2.6732 -1.4248
H -2.9696 -2.2581 0.2422
H -3.5757 0.0440 -2.6157
H -2.7295 -1.4035 -3.1711
H -1.8450 0.0987 -3.0032

**C=C[C@@H]1[C@@H](B(O)O)N[C@@]1(O)N[C@@H](c1nnno1)C(F)F, C8H12BF2N5O4**

Frequencies (harmonic, cm-1): 19, 46, 56, 68, 76, 83, 86, 103, 126, 129, 159, 203, 215, 228, 252, 288, 319, 324, 344, 366, 402, 434, 464, 497, 506, 541, 557, 589, 595, 626, 683, 689, 713, 732, 754, 760, 774, 798, 882, 903, 931, 957, 969, 987, 987, 997, 1024, 1036, 1048, 1050, 1053, 1084, 1095, 1115, 1136, 1151, 1153, 1174, 1191, 1219, 1231, 1271, 1290, 1298, 1314, 1325, 1328, 1386, 1394, 1420, 1425, 1432, 1444, 1456, 1466, 1512, 1590, 1688, 3049, 3062, 3082, 3124, 3130, 3148, 3242, 3510, 3520, 3730, 3791, 3854
Zero-point energy: 617.6 kJ/mol
Entropy at 298.15 K (vibrations below 60 cm^-1 counted as 60): 595.8 J/(mol K)
Rotational constants (GHz): 0.446, 0.262, 0.236

32
C=C[C@@H]1[C@@H](B(O)O)N[C@@]1(O)N[C@@H](c1nnno1)C(F)F C8H12BF2N5O4
C -3.2787 -2.0520 1.5167
C -2.0282 -2.0819 1.0549
C -1.4494 -1.0615 0.1347
C -0.3232 -1.6221 -0.7841
B -0.3130 -1.0383 -2.2578
O 0.6325 -0.2349 -2.7883
O -1.3695 -1.4219 -3.0341
N 0.7315 -1.0701 0.1431
C -0.3117 -0.2363 0.7821
O -0.2389 -0.1480 2.1740
N -0.2526 1.0773 0.1955
C 0.8929 1.8728 0.6164
C 2.1800 1.2392 0.1912
N 2.6298 1.1075 -1.0185
N 3.8460 0.4882 -0.8538
N 4.1109 0.2869 0.3479
O 3.0154 0.7954 1.1063
C 0.7833 3.2264 -0.0666
F -0.3863 3.8047 0.3078
F 1.7870 4.0258 0.3591
H -3.9673 -1.2727 1.2181
H -3.6494 -2.8157 2.1847
H -1.3703 -2.8907 1.3630
H -2.2332 -0.4682 -0.3361
H -0.3219 -2.7127 -0.8254
H 1.3050 0.0832 -2.1727
H -1.3085 -1.0447 -3.9145
H 1.0221 -1.7791 0.8074
H -0.7898 -0.8378 2.5574
H -1.0940 1.5840 0.4468
H 0.9388 2.0401 1.6964
H 0.8109 3.1570 -1.1519

**C=C[C@@H]1[C@@H](B(O)O)N[C@]1(O)N[C@H](c1nnno1)C(F)F, C8H12BF2N5O4**

Frequencies (harmonic, cm-1): 23, 31, 39, 50, 55, 64, 75, 84, 118, 130, 149, 171, 214, 230, 252, 294, 316, 333, 355, 383, 396, 421, 499, 518, 537, 560, 563, 586, 624, 630, 661, 678, 688, 715, 726, 729, 779, 833, 864, 873, 895, 953, 963, 982, 991, 994, 1028, 1030, 1038, 1044, 1070, 1074, 1104, 1119, 1132, 1140, 1163, 1175, 1192, 1235, 1263, 1273, 1313, 1318, 1322, 1331, 1346, 1382, 1404, 1407, 1420, 1428, 1440, 1468, 1475, 1510, 1598, 1690, 3056, 3069, 3106, 3146, 3152, 3158, 3242, 3504, 3532, 3768, 3818, 3854
Zero-point energy: 618.2 kJ/mol
Entropy at 298.15 K (vibrations below 60 cm^-1 counted as 60): 606.7 J/(mol K)
Rotational constants (GHz): 0.517, 0.194, 0.177

32
C=C[C@@H]1[C@@H](B(O)O)N[C@]1(O)N[C@H](c1nnno1)C(F)F C8H12BF2N5O4
C -0.7009 2.4297 -2.5763
C -0.4687 1.2376 -2.0266
C 0.7188 0.9341 -1.1887
C 1.4155 -0.4506 -1.3379
B 2.7932 -0.4804 -2.1031
O 2.8115 -0.5538 -3.4583
O 3.9493 -0.3851 -1.3946
N 1.5695 -0.4801 0.1555
C 0.5231 0.5362 0.2963
O 0.8136 1.4832 1.2926
N -0.7892 0.0037 0.5190
C -1.0386 -0.4576 1.8732
C -1.8429 -1.7176 1.8401
N -1.4495 -2.8769 2.2644
N -2.5073 -3.7112 1.9643
N -3.4436 -3.1044 1.4109
O -3.0474 -1.7353 1.2993
C -1.6974 0.6062 2.7426
F -2.8464 1.0265 2.1522
F -2.0282 0.0714 3.9409
H -1.5817 2.6089 -3.1752
H -0.0109 3.2528 -2.4460
H -1.1721 0.4274 -2.1841
H 1.4394 1.7523 -1.2332
H 0.6858 -1.1794 -1.6965
H 3.7037 -0.5279 -3.8109
H 3.7337 -0.3449 -0.4553
H 1.3511 -1.3688 0.5925
H 1.7669 1.6074 1.2897
H -1.5070 0.6481 0.2107
H -0.0951 -0.7158 2.3523
H -1.0484 1.4642 2.8900